## Electron affinities of radicals, calculated (isolated molecules, 298.15 K, ±0.5 kcal/mol)

radical: anion | electron affinity (kcal/mol)
- [C]#CC(N)C(=O)OCCC: [C-]#CC(N)C(=O)OCCC | 77.8
- C#C[C](N)C(=O)OCCC: C#C[C-](N)C(=O)OCCC | 33.1
- C#CC([NH])C(=O)OCCC: C#CC([NH-])C(=O)OCCC | 34.8
- CC1CC1C=C[S]: CC1CC1C=C[S-] | 49.0
- COC(=O)[CH]C(N)=O: COC(=O)[CH-]C(N)=O | 61.7
- COC(=O)CC([NH])=O: COC(=O)CC([NH-])=O | 72.4
- C=C[C](O)S(C)=O: C=C[C-](O)S(C)=O | 30.1
- [CH2]S(=O)C(O)C=C: C=CC(O)S([CH2-])=O | 51.6
- [NH]C(=O)C1CCCC(Cc2ccccc2)C1: [NH-]C(=O)C1CCCC(Cc2ccccc2)C1 | 68.5
- NC(=O)[C]1CCCC(Cc2ccccc2)C1: NC(=O)[C-]1CCCC(Cc2ccccc2)C1 | 32.8